Distorted molecules: calculated positions (Å) and forces (eV/Å, ±0.009); atoms in the order of the SMILES, hydrogens last

COCc1ccc(P(C)C)[nH]1

Energy above the relaxed shape: 8.718 eV

25
positions, forces
C -2.651 -1.201 -2.249 2.567 -0.723 3.229
O -2.356 -2.395 -1.253 1.246 0.585 -10.196
C -2.429 -1.900 -0.090 1.808 -3.252 5.994
C -1.634 -0.802 0.268 8.797 -3.810 -2.743
C -1.564 0.148 1.061 -1.873 10.394 4.414
C -0.093 1.048 1.156 -5.285 -4.931 -0.832
C 0.638 0.108 0.547 0.863 -0.542 -1.126
P 2.486 0.234 0.196 -1.726 0.663 -4.897
C 2.608 2.100 -0.457 1.624 -0.585 5.627
C 3.133 0.394 1.725 1.366 9.130 1.488
N -0.144 -0.991 0.082 3.126 -2.386 -4.040
H -3.589 -0.849 -2.153 -3.646 0.609 1.336
H -2.067 -0.272 -2.171 0.709 -0.794 0.893
H -2.623 -1.399 -3.226 0.767 -2.191 -3.584
H -3.318 -1.476 -0.084 -5.449 1.104 2.120
H -2.081 -2.896 0.576 -1.626 2.795 -0.704
H -2.554 0.636 1.241 0.917 -0.083 0.898
H -0.088 1.991 1.580 0.562 1.333 0.797
H 3.711 2.329 -0.528 -1.213 -0.233 -0.114
H 2.157 1.988 -1.352 -1.605 0.626 -2.967
H 2.137 2.826 0.383 0.775 -1.608 -2.263
H 2.465 1.509 2.248 2.145 -3.170 -0.997
H 2.899 -0.331 2.288 -1.721 -5.391 4.418
H 4.217 0.610 1.828 -0.766 -0.044 -0.435
H 0.389 -1.628 -0.827 -2.362 2.499 3.682

Bond to hydrogen, length, relaxed length, force on H away from its neighbour:
C1–H12 1.006 1.095 3.738
C1–H13 1.100 1.094 -0.231
C1–H14 0.997 1.086 3.968
C3–H15 0.985 1.095 5.406
C3–H16 1.248 1.089 -3.061
C5–H17 1.118 1.077 -0.703
C6–H18 1.034 1.077 1.545
C9–H19 1.129 1.089 -1.225
C9–H20 1.008 1.088 3.281
C9–H21 1.206 1.090 -2.847
C10–H22 1.401 1.090 -3.918
C10–H23 0.947 1.089 7.177
C10–H24 1.110 1.091 -0.797
N11–H25 1.231 1.005 -5.033

O[C@H](CF)[C@@H](O)CF

Energy above the relaxed shape: 4.346 eV

16
positions, forces
O 0.008 -0.261 -1.694 -1.805 -3.201 -4.029
C -0.170 -0.597 -0.344 12.615 2.740 -1.787
C -1.251 -1.223 -0.039 -14.962 -4.635 3.711
F -1.456 -2.331 -0.940 0.475 0.789 0.640
C 0.159 0.756 0.326 -4.402 -2.956 0.872
O -0.198 0.519 1.649 -0.839 -4.053 -0.301
C 1.459 1.285 0.111 3.202 -3.176 -4.261
F 1.529 2.380 0.794 1.138 3.119 2.484
H -0.285 -1.115 -2.348 1.123 3.468 3.033
H 0.695 -1.406 -0.145 -1.064 1.715 0.168
H -2.252 -0.459 -0.283 2.466 -2.028 0.591
H -1.635 -1.751 1.118 2.132 2.032 -3.395
H -0.692 1.360 0.101 0.037 1.309 -1.799
H 0.076 1.109 2.256 1.601 3.281 2.616
H 1.580 1.565 -1.004 -0.059 -0.764 1.610
H 2.284 0.420 0.355 -1.657 2.360 -0.154

Bond to hydrogen, length, relaxed length, force on H away from its neighbour:
O1–H9 1.115 0.961 -4.731
C2–H10 1.201 1.096 -1.894
C3–H11 1.283 1.089 -3.245
C3–H12 1.328 1.086 -4.381
C5–H13 1.068 1.095 1.090
O6–H14 0.890 0.961 4.453
C7–H15 1.156 1.086 -1.744
C7–H16 1.220 1.089 -2.825